## Enthalpies of isomers (computed, gas phase, 298.15 K)

### C10H13NO3S (±0.2 kcal/mol)

{"isomer": "CO/C(Cc1cccs1)=N/CCC(=O)O", "delta_h_relative_to_the_lowest_isomer_listed_kcal_per_mol": 0.0}
{"isomer": "CO/C(Cc1cccs1)=N\\CCC(=O)O", "delta_h_relative_to_the_lowest_isomer_listed_kcal_per_mol": 4.0}

### C8H4N4O (±0.6 kcal/mol)

{"isomer": "c1cc2c(ccc3nnoc32)nn1", "delta_h_relative_to_the_lowest_isomer_listed_kcal_per_mol": 18.5}
{"isomer": "c1cnc2c(ccc3nnoc32)n1", "delta_h_relative_to_the_lowest_isomer_listed_kcal_per_mol": 0.0}
{"isomer": "c1cnc2c(c1)nnc1nocc12", "delta_h_relative_to_the_lowest_isomer_listed_kcal_per_mol": 24.5}

### C9H8O3 (±0.2 kcal/mol)

{"isomer": "O=C(O)/C=C/C=C/c1ccco1", "delta_h_relative_to_the_lowest_isomer_listed_kcal_per_mol": 0.0}
{"isomer": "O=C(O)/C=C\\C=C/c1ccco1", "delta_h_relative_to_the_lowest_isomer_listed_kcal_per_mol": 3.8}
{"isomer": "O=C(O)/C=C/C=C\\c1ccco1", "delta_h_relative_to_the_lowest_isomer_listed_kcal_per_mol": 2.1}
{"isomer": "O=C(O)/C=C\\C=C\\c1ccco1", "delta_h_relative_to_the_lowest_isomer_listed_kcal_per_mol": 1.7}

### C9H14ClN (±0.5 kcal/mol)

{"isomer": "C=CC[C@@H](C=C)N/C=C\\CCl", "delta_h_relative_to_the_lowest_isomer_listed_kcal_per_mol": 10.7}
{"isomer": "CN(C)[C@H]1C=C[C@H](CCl)C=C1", "delta_h_relative_to_the_lowest_isomer_listed_kcal_per_mol": 0.0}
{"isomer": "C#C[C@@]1(NC)CCCC[C@H]1Cl", "delta_h_relative_to_the_lowest_isomer_listed_kcal_per_mol": 5.8}

### C12H11Cl (±0.2 kcal/mol)

{"isomer": "C=C/C=C\\C=C/c1ccc(Cl)cc1", "delta_h_relative_to_the_lowest_isomer_listed_kcal_per_mol": 4.0}
{"isomer": "C=C/C=C\\C=C\\c1ccc(Cl)cc1", "delta_h_relative_to_the_lowest_isomer_listed_kcal_per_mol": 1.5}
{"isomer": "C=C/C=C/C=C/c1ccc(Cl)cc1", "delta_h_relative_to_the_lowest_isomer_listed_kcal_per_mol": 0.0}
{"isomer": "C=C/C=C/C=C\\c1ccc(Cl)cc1", "delta_h_relative_to_the_lowest_isomer_listed_kcal_per_mol": 2.4}

### C10H10N2OS (±0.6 kcal/mol)

{"isomer": "CSc1c[nH]c2cc(C(N)=O)ccc12", "delta_h_relative_to_the_lowest_isomer_listed_kcal_per_mol": 0.0}
{"isomer": "COCc1ccnc(-c2cccs2)n1", "delta_h_relative_to_the_lowest_isomer_listed_kcal_per_mol": 33.1}
{"isomer": "COc1ccc(-c2cc(S)n[nH]2)cc1", "delta_h_relative_to_the_lowest_isomer_listed_kcal_per_mol": 38.1}